# Conformers, calculated (isolated molecules, atoms numbered as in the SMILES, hydrogens last, ±0.1 kcal/mol)

## CS(=O)(=O)CC(=O)CC1CC1

conformer: shape, ΔE (kcal/mol)
- 1: C1-S2-C5-C6 68°; S2-C5-C6-O7 -87°; C5-C6-C8-C9 -163°; C6-C8-C9-C10 153°, 0.00
- 2: C1-S2-C5-C6 67°; S2-C5-C6-O7 -92°; C5-C6-C8-C9 48°; C6-C8-C9-C10 -89°, 0.10
- 3: C1-S2-C5-C6 -67°; S2-C5-C6-O7 95°; C5-C6-C8-C9 -29°; C6-C8-C9-C10 -144°, 1.05
- 4: C1-S2-C5-C6 69°; S2-C5-C6-O7 -70°; C5-C6-C8-C9 -48°; C6-C8-C9-C10 162°, 1.07

## CS(=O)(=O)CC(=O)CCC(=O)O

- 1: C1-S2-C5-C6 -53°; S2-C5-C6-O7 105°; C5-C6-C8-C9 171°; C6-C8-C9-C10 -66°; C8-C9-C10-O11 -5°, 0.00
- 2: C1-S2-C5-C6 -70°; S2-C5-C6-O7 94°; C5-C6-C8-C9 -136°; C6-C8-C9-C10 63°; C8-C9-C10-O11 -6°, 0.95
- 3: C1-S2-C5-C6 70°; S2-C5-C6-O7 -84°; C5-C6-C8-C9 -171°; C6-C8-C9-C10 -171°; C8-C9-C10-O11 10°, 1.73
- 4: C1-S2-C5-C6 62°; S2-C5-C6-O7 -99°; C5-C6-C8-C9 -142°; C6-C8-C9-C10 73°; C8-C9-C10-O11 -89°, 2.38

## CS(=O)(=O)CC(=O)CCN

- 1: C1-S2-C5-C6 -56°; S2-C5-C6-O7 106°; C5-C6-C8-C9 135°; C6-C8-C9-N10 -62°; C8-C9-N10-H20 -60°, 0.00
- 2: C1-S2-C5-C6 69°; S2-C5-C6-O7 -83°; C5-C6-C8-C9 -179°; C6-C8-C9-N10 -67°; C8-C9-N10-H20 75°, 0.38
- 3: C1-S2-C5-C6 -65°; S2-C5-C6-O7 99°; C5-C6-C8-C9 -35°; C6-C8-C9-N10 -53°; C8-C9-N10-H20 -63°, 1.17
- 4: C1-S2-C5-C6 68°; S2-C5-C6-O7 -59°; C5-C6-C8-C9 -77°; C6-C8-C9-N10 68°; C8-C9-N10-H20 149°; hydrogen bond N10-H···O4 2.14 Å, 1.26
- 5: C1-S2-C5-C6 69°; S2-C5-C6-O7 -84°; C5-C6-C8-C9 -178°; C6-C8-C9-N10 -66°; C8-C9-N10-H20 60°, 1.42